# Calculated conformers (isolated molecules, atoms numbered as in the SMILES, hydrogens last, from a machine-learned potential, ±0.1 kcal/mol)

## O=S(=O)(O)OCC1CC1

conformer	shape	ΔE (kcal/mol)
1	O1-S2-O4-H10 -27°; O1-S2-O5-C6 -175°; S2-O5-C6-C7 178°; O5-C6-C7-C8 -81°	0.00
2	O1-S2-O4-H10 -158°; O1-S2-O5-C6 -27°; S2-O5-C6-C7 -80°; O5-C6-C7-C8 159°	0.08
3	O1-S2-O4-H10 -28°; O1-S2-O5-C6 -174°; S2-O5-C6-C7 -172°; O5-C6-C7-C8 151°	0.12
4	O1-S2-O4-H10 -29°; O1-S2-O5-C6 -163°; S2-O5-C6-C7 -71°; O5-C6-C7-C8 -74°	0.31

## O=S(=O)(O)OCCCl

conformer	shape	ΔE (kcal/mol)
1	O1-S2-O4-H9 170°; O1-S2-O5-C6 40°; S2-O5-C6-C7 162°; O5-C6-C7-Cl8 -69°	0.00
2	O1-S2-O4-H9 163°; O1-S2-O5-C6 37°; S2-O5-C6-C7 -93°; O5-C6-C7-Cl8 -175°	0.04
3	O1-S2-O4-H9 179°; O1-S2-O5-C6 150°; S2-O5-C6-C7 102°; O5-C6-C7-Cl8 -75°	0.14
4	O1-S2-O4-H9 160°; O1-S2-O5-C6 39°; S2-O5-C6-C7 180°; O5-C6-C7-Cl8 -179°	0.44
5	O1-S2-O4-H9 163°; O1-S2-O5-C6 38°; S2-O5-C6-C7 -92°; O5-C6-C7-Cl8 -65°	0.61

## O=S(=O)(O)OCCO

conformer	shape	ΔE (kcal/mol)
1	O1-S2-O4-H9 -177°; O1-S2-O5-C6 -158°; S2-O5-C6-C7 -78°; O5-C6-C7-O8 65°; C6-C7-O8-H14 53°; hydrogen bond O4-H···O8 1.77 Å	0.00
2	O1-S2-O4-H9 40°; O1-S2-O5-C6 -73°; S2-O5-C6-C7 54°; O5-C6-C7-O8 -75°; C6-C7-O8-H14 105°; hydrogen bond O4-H···O8 1.85 Å; hydrogen bond O8-H···O1 2.12 Å	2.45
3	O1-S2-O4-H9 -139°; O1-S2-O5-C6 57°; S2-O5-C6-C7 116°; O5-C6-C7-O8 -64°; C6-C7-O8-H14 160°; hydrogen bond O4-H···O8 1.79 Å	3.38
4	O1-S2-O4-H9 73°; O1-S2-O5-C6 -22°; S2-O5-C6-C7 -56°; O5-C6-C7-O8 -40°; C6-C7-O8-H14 -58°; hydrogen bond O4-H···O8 1.77 Å	3.65
5	O1-S2-O4-H9 161°; O1-S2-O5-C6 41°; S2-O5-C6-C7 179°; O5-C6-C7-O8 -64°; C6-C7-O8-H14 67°	3.84

## O=S(=O)(O)OCOC(F)(F)F

conformer	shape	ΔE (kcal/mol)
1	O1-S2-O4-H12 34°; O1-S2-O5-C6 -30°; S2-O5-C6-O7 -68°; O5-C6-O7-C8 -89°; C6-O7-C8-F9 54°	0.00
2	O1-S2-O4-H12 -173°; O1-S2-O5-C6 -45°; S2-O5-C6-O7 -138°; O5-C6-O7-C8 82°; C6-O7-C8-F9 53°	1.36
3	O1-S2-O4-H12 -163°; O1-S2-O5-C6 -37°; S2-O5-C6-O7 -164°; O5-C6-O7-C8 -90°; C6-O7-C8-F9 177°	2.04
4	O1-S2-O4-H12 27°; O1-S2-O5-C6 68°; S2-O5-C6-O7 -168°; O5-C6-O7-C8 89°; C6-O7-C8-F9 -180°	3.42
5	O1-S2-O4-H12 -161°; O1-S2-O5-C6 65°; S2-O5-C6-O7 172°; O5-C6-O7-C8 90°; C6-O7-C8-F9 -57°	3.57

## O=S(=O)(O)OCc1ccc(Cl)cc1

conformer	shape	ΔE (kcal/mol)
1	O1-S2-O4-H14 -36°; O1-S2-O5-C6 30°; S2-O5-C6-C7 69°; O5-C6-C7-C8 71°	0.00
2	O1-S2-O4-H14 27°; O1-S2-O5-C6 162°; S2-O5-C6-C7 75°; O5-C6-C7-C8 77°	0.40
3	O1-S2-O4-H14 -160°; O1-S2-O5-C6 -38°; S2-O5-C6-C7 -180°; O5-C6-C7-C8 -83°	0.83
4	O1-S2-O4-H14 162°; O1-S2-O5-C6 38°; S2-O5-C6-C7 -109°; O5-C6-C7-C8 -91°	1.01

## C#CCOS(=O)(=O)OC

conformer	shape	ΔE (kcal/mol)
1	C2-C3-O4-S5 173°; C3-O4-S5-O6 173°; O4-S5-O8-C9 -71°	0.00
2	C2-C3-O4-S5 -168°; C3-O4-S5-O6 -38°; O4-S5-O8-C9 71°	0.00
3	C2-C3-O4-S5 -175°; C3-O4-S5-O6 -74°; O4-S5-O8-C9 -71°	1.32
4	C2-C3-O4-S5 -179°; C3-O4-S5-O6 39°; O4-S5-O8-C9 176°	1.66
5	C2-C3-O4-S5 110°; C3-O4-S5-O6 -37°; O4-S5-O8-C9 -177°	2.53